# Computed proton affinities (isolated molecules, 298.15 K, ±1.8 kJ/mol)

## C=CCC=NCO

| ion formed | atom | proton affinity (kJ/mol) |
| --- | --- | --- |
| C=CCC=[NH+]CO | N | 928 |
| C=CCC=NC[OH2+] | O | 793 |

## C=CCCN=C

| ion formed | atom | proton affinity (kJ/mol) |
| --- | --- | --- |
| C=CCC[NH+]=C | N | 925 |

## C=CCN=Cc1ccc(N)cc1

| ion formed | atom | proton affinity (kJ/mol) |
| --- | --- | --- |
| C=CC[NH+]=Cc1ccc(N)cc1 | N | 1000 |
| C=CCN=Cc1ccc([NH3+])cc1 | N | 877 |

## C=NCC

| ion formed | atom | proton affinity (kJ/mol) |
| --- | --- | --- |
| C=[NH+]CC | N | 911 |

## C=NCC(=C)C

| ion formed | atom | proton affinity (kJ/mol) |
| --- | --- | --- |
| C=[NH+]CC(=C)C | N | 915 |

## C=NCC(=O)O

| ion formed | atom | proton affinity (kJ/mol) |
| --- | --- | --- |
| C=[NH+]CC(=O)O | N | 896 |
| C=NCC(O)=[OH+] | O | 839 |

## C=NCC(C)(C)C

| ion formed | atom | proton affinity (kJ/mol) |
| --- | --- | --- |
| C=[NH+]CC(C)(C)C | N | 923 |

## C=NCC(F)(F)F

| ion formed | atom | proton affinity (kJ/mol) |
| --- | --- | --- |
| C=[NH+]CC(F)(F)F | N | 856 |

## C=NCC(F)F

| ion formed | atom | proton affinity (kJ/mol) |
| --- | --- | --- |
| C=[NH+]CC(F)F | N | 876 |

## C=NCC1CC1

| ion formed | atom | proton affinity (kJ/mol) |
| --- | --- | --- |
| C=[NH+]CC1CC1 | N | 924 |

## C=NCC1CCC1

| ion formed | atom | proton affinity (kJ/mol) |
| --- | --- | --- |
| C=[NH+]CC1CCC1 | N | 922 |

## C=NCCC

| ion formed | atom | proton affinity (kJ/mol) |
| --- | --- | --- |
| C=[NH+]CCC | N | 916 |